Reaction thermochemistry (calculated, isolated molecules, 298.15 K, from a machine-learned potential, ±0.6 kcal/mol):

{"reaction": "CCCC(=N)CC#N + water (O) ⇌ CCCC(=N)CC(N)=O", "type": "addition of water to the C≡N bond", "delta_h_kcal_per_mol": -20.2, "delta_g_kcal_per_mol": -8.5}
{"reaction": "CCCC(=N)CC#N + chlorine (ClCl) ⇌ CCCC(=N)C(Cl)C#N + hydrogen chloride (Cl)", "type": "chlorination of a saturated carbon", "delta_h_kcal_per_mol": -22.0, "delta_g_kcal_per_mol": -21.8}
{"reaction": "CCCC(=N)CCl + chlorine (ClCl) ⇌ CCC(Cl)C(=N)CCl + hydrogen chloride (Cl)", "type": "chlorination of a saturated carbon", "delta_h_kcal_per_mol": -29.6, "delta_g_kcal_per_mol": -28.2}
{"reaction": "CCCC(=N)CCl + chlorine (ClCl) ⇌ N=C(CCl)CCCCl + hydrogen chloride (Cl)", "type": "chlorination of a saturated carbon", "delta_h_kcal_per_mol": -30.6, "delta_g_kcal_per_mol": -29.4}
{"reaction": "CCCC(=N)OC + chlorine (ClCl) ⇌ CCCC(=N)OCCl + hydrogen chloride (Cl)", "type": "chlorination of a saturated carbon", "delta_h_kcal_per_mol": -28.0, "delta_g_kcal_per_mol": -27.6}
{"reaction": "CCCC(=N)OC + methane (C) ⇌ butane (CCCC) + COC=N", "type": "exchange of groups with methane", "delta_h_kcal_per_mol": 8.2, "delta_g_kcal_per_mol": 6.7}
{"reaction": "CN(C)CC(=N)C(N)=O + chlorine (ClCl) ⇌ CN(C)C(Cl)C(=N)C(N)=O + hydrogen chloride (Cl)", "type": "chlorination of a saturated carbon", "delta_h_kcal_per_mol": -31.6, "delta_g_kcal_per_mol": -31.0}
{"reaction": "CN(C)CC(=N)C(N)=O + water (O) ⇌ CN(C)CC(=N)C(=O)O + ammonia (N)", "type": "hydrolysis of the C(=O)-N bond", "delta_h_kcal_per_mol": 3.4, "delta_g_kcal_per_mol": 4.2}
{"reaction": "CN(C)CC(=N)[SiH3] + chlorine (ClCl) ⇌ CN(C)C(Cl)C(=N)[SiH3] + hydrogen chloride (Cl)", "type": "chlorination of a saturated carbon", "delta_h_kcal_per_mol": -34.6, "delta_g_kcal_per_mol": -33.9}
{"reaction": "CN(C)CC(=N)[SiH3] + chlorine (ClCl) ⇌ CN(CCl)CC(=N)[SiH3] + hydrogen chloride (Cl)", "type": "chlorination of a saturated carbon", "delta_h_kcal_per_mol": -33.5, "delta_g_kcal_per_mol": -33.2}
{"reaction": "COC(=N)CC(F)(F)F + methane (C) ⇌ CCC(=N)OC + fluoroform (FC(F)F)", "type": "exchange of groups with methane", "delta_h_kcal_per_mol": 6.6, "delta_g_kcal_per_mol": 4.7}
{"reaction": "COC(=N)CC(F)(F)F + chlorine (ClCl) ⇌ COC(=N)C(Cl)C(F)(F)F + hydrogen chloride (Cl)", "type": "chlorination of a saturated carbon", "delta_h_kcal_per_mol": -22.9, "delta_g_kcal_per_mol": -22.1}
{"reaction": "COC(=N)CC1CC1 + hydrogen ([H][H]) ⇌ CCCCC(=N)OC", "type": "opening of the three-membered ring with hydrogen", "delta_h_kcal_per_mol": -35.6, "delta_g_kcal_per_mol": -27.9}
{"reaction": "COC(=N)CC1CC1 + methane (C) ⇌ ethylcyclopropane (CCC1CC1) + COC=N", "type": "exchange of groups with methane", "delta_h_kcal_per_mol": 8.8, "delta_g_kcal_per_mol": 6.8}
{"reaction": "COC(=N)CCC(C)=O + chlorine (ClCl) ⇌ COC(=N)CC(Cl)C(C)=O + hydrogen chloride (Cl)", "type": "chlorination of a saturated carbon", "delta_h_kcal_per_mol": -27.7, "delta_g_kcal_per_mol": -26.8}
{"reaction": "COC(=N)CCC(C)=O + hydrogen ([H][H]) ⇌ COC(=N)CCC(C)O", "type": "hydrogenation of the C=O bond", "delta_h_kcal_per_mol": -12.8, "delta_g_kcal_per_mol": -2.9}